# Computed bond dissociation enthalpy by substituent (gas phase, 298.15 K, machine-learned potential, ±0.5 kcal/mol)

substituent      molecule                         product                                  bond dissociation enthalpy (kcal/mol)
methylthio       CSCC(=O)c1cccc(C#N)c1            CSCC(=O)c1[c]ccc(C#N)c1 + [H]            112.1
tert-butyl       CC(C)(C)CC(=O)c1cccc(C#N)c1      CC(C)(C)CC(=O)c1[c]ccc(C#N)c1 + [H]      112.2
mercapto         N#Cc1cccc(C(=O)CS)c1             N#Cc1cc[c]c(C(=O)CS)c1 + [H]             112.2
dimethylamino    CN(C)CC(=O)c1cccc(C#N)c1         CN(C)CC(=O)c1[c]ccc(C#N)c1 + [H]         112.2
amino            N#Cc1cccc(C(=O)CN)c1             N#Cc1cc[c]c(C(=O)CN)c1 + [H]             112.2
acetoxy          CC(=O)OCC(=O)c1cccc(C#N)c1       CC(=O)OCC(=O)c1[c]ccc(C#N)c1 + [H]       112.3
vinyl            C=CCC(=O)c1cccc(C#N)c1           C=CCC(=O)c1[c]ccc(C#N)c1 + [H]           112.4
phenyl           N#Cc1cccc(C(=O)Cc2ccccc2)c1      N#Cc1cc[c]c(C(=O)Cc2ccccc2)c1 + [H]      112.4
cyclopropyl      N#Cc1cccc(C(=O)CC2CC2)c1         N#Cc1cc[c]c(C(=O)CC2CC2)c1 + [H]         112.4
trifluoromethyl  N#Cc1cccc(C(=O)CC(F)(F)F)c1      N#Cc1cc[c]c(C(=O)CC(F)(F)F)c1 + [H]      112.4
carboxy          N#Cc1cccc(C(=O)CC(=O)O)c1        N#Cc1cc[c]c(C(=O)CC(=O)O)c1 + [H]        112.4
methyl           CCC(=O)c1cccc(C#N)c1             CCC(=O)c1[c]ccc(C#N)c1 + [H]             112.5
isopropyl        CC(C)CC(=O)c1cccc(C#N)c1         CC(C)CC(=O)c1[c]ccc(C#N)c1 + [H]         112.5
cyano            N#CCC(=O)c1cccc(C#N)c1           N#CCC(=O)c1[c]ccc(C#N)c1 + [H]           112.5
aminomethyl      N#Cc1cccc(C(=O)CCN)c1            N#Cc1cc[c]c(C(=O)CCN)c1 + [H]            112.5
ethyl            CCCC(=O)c1cccc(C#N)c1            CCCC(=O)c1[c]ccc(C#N)c1 + [H]            112.6
hydroxymethyl    N#Cc1cccc(C(=O)CCO)c1            N#Cc1cc[c]c(C(=O)CCO)c1 + [H]            112.6
H                CC(=O)c1cccc(C#N)c1              CC(=O)c1[c]ccc(C#N)c1 + [H]              112.6
bromo            N#Cc1cccc(C(=O)CBr)c1            N#Cc1cc[c]c(C(=O)CBr)c1 + [H]            112.7
methoxycarbonyl  COC(=O)CC(=O)c1cccc(C#N)c1       COC(=O)CC(=O)c1[c]ccc(C#N)c1 + [H]       112.7
nitro            N#Cc1cccc(C(=O)C[N+](=O)[O-])c1  N#Cc1cc[c]c(C(=O)C[N+](=O)[O-])c1 + [H]  112.7
fluoro           N#Cc1cccc(C(=O)CF)c1             N#Cc1cc[c]c(C(=O)CF)c1 + [H]             112.7
benzyl           N#Cc1cccc(C(=O)CCc2ccccc2)c1     N#Cc1cc[c]c(C(=O)CCc2ccccc2)c1 + [H]     112.7
acetamido        CC(=O)NCC(=O)c1cccc(C#N)c1       CC(=O)NCC(=O)c1[c]ccc(C#N)c1 + [H]       112.7
hydroxy          N#Cc1cccc(C(=O)CO)c1             N#Cc1cc[c]c(C(=O)CO)c1 + [H]             112.7
methylsulfonyl   CS(=O)(=O)CC(=O)c1cccc(C#N)c1    CS(=O)(=O)CC(=O)c1[c]ccc(C#N)c1 + [H]    112.7
methoxy          COCC(=O)c1cccc(C#N)c1            COCC(=O)c1[c]ccc(C#N)c1 + [H]            112.8
chloro           N#Cc1cccc(C(=O)CCl)c1            N#Cc1cc[c]c(C(=O)CCl)c1 + [H]            112.8
ethynyl          C#CCC(=O)c1cccc(C#N)c1           C#CCC(=O)c1[c]ccc(C#N)c1 + [H]           112.9
carbamoyl        N#Cc1cccc(C(=O)CC(N)=O)c1        N#Cc1cc[c]c(C(=O)CC(N)=O)c1 + [H]        113.0
formyl           N#Cc1cccc(C(=O)CC=O)c1           N#Cc1cc[c]c(C(=O)CC=O)c1 + [H]           113.0
acetyl           CC(=O)CC(=O)c1cccc(C#N)c1        CC(=O)CC(=O)c1[c]ccc(C#N)c1 + [H]        113.3

substituent      molecule                   product                             bond dissociation enthalpy (kcal/mol)
methoxy          C=CC1CCN(OC)CC1            C=CC1[CH]CN(OC)CC1 + [H]            100.0
acetoxy          C=CC1CCN(OC(C)=O)CC1       C=CC1[CH]CN(OC(C)=O)CC1 + [H]       100.4
hydroxy          C=CC1CCN(O)CC1             C=CC1[CH]CN(O)CC1 + [H]             100.6
amino            C=CC1CCN(N)CC1             C=CC1[CH]CN(N)CC1 + [H]             100.6
H                C=CC1CCNCC1                C=CC1[CH]CNCC1 + [H]                100.6
bromo            C=CC1CCN(Br)CC1            C=CC1[CH]CN(Br)CC1 + [H]            100.6
carbamoyl        C=CC1CCN(C(N)=O)CC1        C=CC1[CH]CN(C(N)=O)CC1 + [H]        100.7
isopropyl        C=CC1CCN(C(C)C)CC1         C=CC1[CH]CN(C(C)C)CC1 + [H]         100.7
tert-butyl       C=CC1CCN(C(C)(C)C)CC1      C=CC1[CH]CN(C(C)(C)C)CC1 + [H]      100.7
cyclopropyl      C=CC1CCN(C2CC2)CC1         C=CC1[CH]CN(C2CC2)CC1 + [H]         100.7
mercapto         C=CC1CCN(S)CC1             C=CC1[CH]CN(S)CC1 + [H]             100.7
chloro           C=CC1CCN(Cl)CC1            C=CC1[CH]CN(Cl)CC1 + [H]            100.7
ethyl            C=CC1CCN(CC)CC1            C=CC1[CH]CN(CC)CC1 + [H]            100.7
acetamido        C=CC1CCN(NC(C)=O)CC1       C=CC1[CH]CN(NC(C)=O)CC1 + [H]       100.7
fluoro           C=CC1CCN(F)CC1             C=CC1[CH]CN(F)CC1 + [H]             100.7
methyl           C=CC1CCN(C)CC1             C=CC1[CH]CN(C)CC1 + [H]             100.7
nitro            C=CC1CCN([N+](=O)[O-])CC1  C=CC1[CH]CN([N+](=O)[O-])CC1 + [H]  100.7
benzyl           C=CC1CCN(Cc2ccccc2)CC1     C=CC1[CH]CN(Cc2ccccc2)CC1 + [H]     100.7
aminomethyl      C=CC1CCN(CN)CC1            C=CC1[CH]CN(CN)CC1 + [H]            100.7
methoxycarbonyl  C=CC1CCN(C(=O)OC)CC1       C=CC1[CH]CN(C(=O)OC)CC1 + [H]       100.8
methylthio       C=CC1CCN(SC)CC1            C=CC1[CH]CN(SC)CC1 + [H]            100.8
ethynyl          C#CN1CCC(C=C)CC1           C#CN1C[CH]C(C=C)CC1 + [H]           100.8
carboxy          C=CC1CCN(C(=O)O)CC1        C=CC1[CH]CN(C(=O)O)CC1 + [H]        100.9
hydroxymethyl    C=CC1CCN(CO)CC1            C=CC1[CH]CN(CO)CC1 + [H]            100.9
acetyl           C=CC1CCN(C(C)=O)CC1        C=CC1[CH]CN(C(C)=O)CC1 + [H]        100.9
phenyl           C=CC1CCN(c2ccccc2)CC1      C=CC1[CH]CN(c2ccccc2)CC1 + [H]      100.9
dimethylamino    C=CC1CCN(N(C)C)CC1         C=CC1[CH]CN(N(C)C)CC1 + [H]         100.9
vinyl            C=CC1CCN(C=C)CC1           C=CC1[CH]CN(C=C)CC1 + [H]           101.0
formyl           C=CC1CCN(C=O)CC1           C=CC1[CH]CN(C=O)CC1 + [H]           101.0
cyano            C=CC1CCN(C#N)CC1           C=CC1[CH]CN(C#N)CC1 + [H]           101.0
trifluoromethyl  C=CC1CCN(C(F)(F)F)CC1      C=CC1[CH]CN(C(F)(F)F)CC1 + [H]      101.1
methylsulfonyl   C=CC1CCN(S(C)(=O)=O)CC1    C=CC1[CH]CN(S(C)(=O)=O)CC1 + [H]    101.2

substituent      molecule                     product                              bond dissociation enthalpy (kcal/mol)
aminomethyl      NCCC(=O)Nc1ccccc1            NCCC(=O)Nc1cc[c]cc1 + [H]            113.3
acetamido        CC(=O)NCC(=O)Nc1ccccc1       CC(=O)NCC(=O)Nc1cc[c]cc1 + [H]       113.3
benzyl           O=C(CCc1ccccc1)Nc1ccccc1     O=C(CCc1ccccc1)Nc1cc[c]cc1 + [H]     113.3
carbamoyl        NC(=O)CC(=O)Nc1ccccc1        NC(=O)CC(=O)Nc1cc[c]cc1 + [H]        113.3
formyl           O=CCC(=O)Nc1ccccc1           O=CCC(=O)Nc1cc[c]cc1 + [H]           113.3
amino            NCC(=O)Nc1ccccc1             NCC(=O)Nc1cc[c]cc1 + [H]             113.3
acetyl           CC(=O)CC(=O)Nc1ccccc1        CC(=O)CC(=O)Nc1cc[c]cc1 + [H]        113.3
dimethylamino    CN(C)CC(=O)Nc1ccccc1         CN(C)CC(=O)Nc1cc[c]cc1 + [H]         113.4
methoxycarbonyl  COC(=O)CC(=O)Nc1ccccc1       COC(=O)CC(=O)Nc1cc[c]cc1 + [H]       113.4
phenyl           O=C(Cc1ccccc1)Nc1ccccc1      O=C(Cc1ccccc1)Nc1cc[c]cc1 + [H]      113.4
acetoxy          CC(=O)OCC(=O)Nc1ccccc1       CC(=O)OCC(=O)Nc1cc[c]cc1 + [H]       113.4
methoxy          COCC(=O)Nc1ccccc1            COCC(=O)Nc1cc[c]cc1 + [H]            113.4
carboxy          O=C(O)CC(=O)Nc1ccccc1        O=C(O)CC(=O)Nc1cc[c]cc1 + [H]        113.4
cyclopropyl      O=C(CC1CC1)Nc1ccccc1         O=C(CC1CC1)Nc1cc[c]cc1 + [H]         113.4
vinyl            C=CCC(=O)Nc1ccccc1           C=CCC(=O)Nc1cc[c]cc1 + [H]           113.4
tert-butyl       CC(C)(C)CC(=O)Nc1ccccc1      CC(C)(C)CC(=O)Nc1cc[c]cc1 + [H]      113.4
ethyl            CCCC(=O)Nc1ccccc1            CCCC(=O)Nc1cc[c]cc1 + [H]            113.4
isopropyl        CC(C)CC(=O)Nc1ccccc1         CC(C)CC(=O)Nc1cc[c]cc1 + [H]         113.4
ethynyl          C#CCC(=O)Nc1ccccc1           C#CCC(=O)Nc1cc[c]cc1 + [H]           113.4
mercapto         O=C(CS)Nc1ccccc1             O=C(CS)Nc1cc[c]cc1 + [H]             113.4
methylthio       CSCC(=O)Nc1ccccc1            CSCC(=O)Nc1cc[c]cc1 + [H]            113.4
hydroxy          O=C(CO)Nc1ccccc1             O=C(CO)Nc1cc[c]cc1 + [H]             113.4
fluoro           O=C(CF)Nc1ccccc1             O=C(CF)Nc1cc[c]cc1 + [H]             113.5
bromo            O=C(CBr)Nc1ccccc1            O=C(CBr)Nc1cc[c]cc1 + [H]            113.5
chloro           O=C(CCl)Nc1ccccc1            O=C(CCl)Nc1cc[c]cc1 + [H]            113.5
methyl           CCC(=O)Nc1ccccc1             CCC(=O)Nc1cc[c]cc1 + [H]             113.5
methylsulfonyl   CS(=O)(=O)CC(=O)Nc1ccccc1    CS(=O)(=O)CC(=O)Nc1cc[c]cc1 + [H]    113.5
cyano            N#CCC(=O)Nc1ccccc1           N#CCC(=O)Nc1cc[c]cc1 + [H]           113.5
nitro            O=C(C[N+](=O)[O-])Nc1ccccc1  O=C(C[N+](=O)[O-])Nc1cc[c]cc1 + [H]  113.5
hydroxymethyl    O=C(CCO)Nc1ccccc1            O=C(CCO)Nc1cc[c]cc1 + [H]            113.5
trifluoromethyl  O=C(CC(F)(F)F)Nc1ccccc1      O=C(CC(F)(F)F)Nc1cc[c]cc1 + [H]      113.5